Conformers, computed (gas phase, atoms numbered as in the SMILES, hydrogens last, machine-learned potential, ±0.1 kcal/mol):

CC(C)[C@@](C(N)=O)(N(C)[C@@]12CC[C@H]1CSC2)S(N)(=O)=O

conformer: shape | relative energy (kcal/mol)
1: C1-C2-C4-C5 -42°; C2-C4-C5-N6 102°; C4-C5-N6-H28 -172°; C2-C4-N8-C9 173°; C4-N8-C10-C11 81° | 0.00
2: C1-C2-C4-C5 -64°; C2-C4-C5-N6 79°; C4-C5-N6-H28 16°; C2-C4-N8-C9 35°; C4-N8-C10-C11 53°; hydrogen bond N18-H···O7 2.06 Å | 0.52
3: C1-C2-C4-C5 -65°; C2-C4-C5-N6 71°; C4-C5-N6-H28 174°; C2-C4-N8-C9 -167°; C4-N8-C10-C11 82° | 2.85
4: C1-C2-C4-C5 73°; C2-C4-C5-N6 176°; C4-C5-N6-H28 -33°; C2-C4-N8-C9 76°; C4-N8-C10-C11 86° | 4.50
5: C1-C2-C4-C5 -69°; C2-C4-C5-N6 77°; C4-C5-N6-H28 176°; C2-C4-N8-C9 38°; C4-N8-C10-C11 54° | 5.40

CC(C)[C@@](C(N)=O)(N(C)[C@]12CC[C@@H]1CSC2)S(N)(=O)=O

1: C1-C2-C4-C5 46°; C2-C4-C5-N6 -102°; C4-C5-N6-H28 13°; C2-C4-N8-C9 38°; C4-N8-C10-C11 -67°; hydrogen bond N6-H···O20 1.92 Å | 0.00
2: C1-C2-C4-C5 44°; C2-C4-C5-N6 -101°; C4-C5-N6-H28 12°; C2-C4-N8-C9 46°; C4-N8-C10-C11 -59°; hydrogen bond N6-H···O19 1.93 Å | 0.07
3: C1-C2-C4-C5 59°; C2-C4-C5-N6 -169°; C4-C5-N6-H28 13°; C2-C4-N8-C9 42°; C4-N8-C10-C11 -89°; hydrogen bond N6-H···O19 2.12 Å | 1.63
4: C1-C2-C4-C5 66°; C2-C4-C5-N6 -177°; C4-C5-N6-H28 15°; C2-C4-N8-C9 90°; C4-N8-C10-C11 -98°; hydrogen bond N6-H···O19 2.11 Å | 2.05
5: C1-C2-C4-C5 -168°; C2-C4-C5-N6 111°; C4-C5-N6-H28 23°; C2-C4-N8-C9 -48°; C4-N8-C10-C11 -91°; hydrogen bond N18-H···O7 1.91 Å | 2.34

CC(C)[C@@H](C(N)=O)N(C)C(=O)c1ncnc(Cl)n1

1: C1-C2-C4-C5 -178°; C2-C4-C5-N6 -152°; C4-C5-N6-H27 -168°; C2-C4-N8-C9 -49°; C4-N8-C10-O11 3°; hydrogen bond N6-H···O11 2.21 Å | 0.00
2: C1-C2-C4-C5 -178°; C2-C4-C5-N6 -151°; C4-C5-N6-H27 -169°; C2-C4-N8-C9 -49°; C4-N8-C10-O11 2°; hydrogen bond N6-H···O11 2.22 Å | 0.13
3: C1-C2-C4-C5 179°; C2-C4-C5-N6 62°; C4-C5-N6-H27 11°; C2-C4-N8-C9 131°; C4-N8-C10-O11 -6°; hydrogen bond N6-H···O11 1.96 Å | 1.97

CC(C)[C@@H](C(N)=O)[P@@](C)n1cnnn1

1: C1-C2-C4-C5 174°; C2-C4-C5-N6 54°; C4-C5-N6-H23 175°; C2-C4-P8-C9 -149°; C4-P8-N10-C11 131°; hydrogen bond N6-H···N14 2.06 Å | 0.00
2: C1-C2-C4-C5 -171°; C2-C4-C5-N6 -129°; C4-C5-N6-H23 -17°; C2-C4-P8-C9 96°; C4-P8-N10-C11 111° | 0.11
3: C1-C2-C4-C5 -71°; C2-C4-C5-N6 -128°; C4-C5-N6-H23 -13°; C2-C4-P8-C9 72°; C4-P8-N10-C11 122° | 0.77
4: C1-C2-C4-C5 56°; C2-C4-C5-N6 37°; C4-C5-N6-H23 171°; C2-C4-P8-C9 172°; C4-P8-N10-C11 -98° | 1.86
5: C1-C2-C4-C5 149°; C2-C4-C5-N6 -130°; C4-C5-N6-H23 -13°; C2-C4-P8-C9 79°; C4-P8-N10-C11 117° | 2.40

CC(C)[C@@H](C(N)=O)[P@](C)n1cnnn1

1: C1-C2-C4-C5 -175°; C2-C4-C5-N6 -135°; C4-C5-N6-H23 -13°; C2-C4-P8-C9 -62°; C4-P8-N10-C11 91° | 0.00
2: C1-C2-C4-C5 56°; C2-C4-C5-N6 -142°; C4-C5-N6-H23 -18°; C2-C4-P8-C9 -121°; C4-P8-N10-C11 -137°; hydrogen bond N6-H···N14 2.24 Å | 0.03
3: C1-C2-C4-C5 -175°; C2-C4-C5-N6 -118°; C4-C5-N6-H23 8°; C2-C4-P8-C9 -169°; C4-P8-N10-C11 -133° | 0.42
4: C1-C2-C4-C5 -76°; C2-C4-C5-N6 -152°; C4-C5-N6-H23 -175°; C2-C4-P8-C9 -116°; C4-P8-N10-C11 -135°; hydrogen bond N6-H···N14 2.09 Å | 0.43

CC(C)C(C)(C)n1cnnc1/N=N\[C@@H]1CNCc2ccncc21

1: C1-C2-C4-C5 63°; C2-C4-N7-C8 111°; N10-C11-N12-N13 44°; N12-N13-C14-C15 -106° | 0.00
2: C1-C2-C4-C5 -175°; C2-C4-N7-C8 110°; N10-C11-N12-N13 39°; N12-N13-C14-C15 -101° | 0.28
3: C1-C2-C4-C5 54°; C2-C4-N7-C8 120°; N10-C11-N12-N13 -38°; N12-N13-C14-C15 88° | 2.98